Enthalpies of homolysis of O=NOc1ccc(C2CC2)o1, calculated (gas phase, 298.15 K, some bonds left out, ±0.5 kcal/mol):

bond: radicals formed | enthalpy of homolysis (kcal/mol)
C-C: O=NOc1cc[c]o1 + [CH]1CC1 | 122.1
C-H: O=NOc1[c]cc(C2CC2)o1 + hydrogen atom ([H]) | 120.8
C-H: O=NOc1c[c]c(C2CC2)o1 + hydrogen atom ([H]) | 120.0
C-H: O=NOc1ccc(C2[CH]C2)o1 + hydrogen atom ([H]) | 109.4
C-O: [O]N=O + [c]1ccc(C2CC2)o1 | 80.0
N-O: [N]=O + [O]c1ccc(C2CC2)o1 | -3.7